Reaction energies (calculated, isolated molecules, 298.15 K, ±3 kJ/mol)

{"reaction": "COC(C)CC(=O)O + ClCl (chlorine) -> COC(C)(Cl)CC(=O)O + Cl (hydrogen chloride)", "delta_h_kj_per_mol": -137.7}
{"reaction": "COC(C)CC(=O)O -> COC(C)C + O=C=O (carbon dioxide)", "delta_h_kj_per_mol": -28.0}
{"reaction": "COC(C)CC(=O)O + C (methane) -> CC (ethane) + COCCC(=O)O", "delta_h_kj_per_mol": 25.2}
{"reaction": "COC(C)CC(=O)O + CN (methylamine) -> CNC(=O)CC(C)OC + O (water)", "delta_h_kj_per_mol": -30.8}
{"reaction": "COC(C)CC(=O)O + CO (methanol) -> COC(=O)CC(C)OC + O (water)", "delta_h_kj_per_mol": -20.8}
{"reaction": "COC(C)CC(=O)O + ClCl (chlorine) -> CC(CC(=O)O)OCCl + Cl (hydrogen chloride)", "delta_h_kj_per_mol": -134.0}
{"reaction": "COC(C)CC(C)(C)C + ClCl (chlorine) -> COC(C)(Cl)CC(C)(C)C + Cl (hydrogen chloride)", "delta_h_kj_per_mol": -138.3}
{"reaction": "COC(C)CC(C)(C)C + ClCl (chlorine) -> COC(C)CC(C)(C)CCl + Cl (hydrogen chloride)", "delta_h_kj_per_mol": -125.7}
{"reaction": "COC(C)CC(C)(C)C + C (methane) -> CC (ethane) + COCCC(C)(C)C", "delta_h_kj_per_mol": 20.9}
{"reaction": "COC(C)CC(C)C + ClCl (chlorine) -> COC(C)(Cl)CC(C)C + Cl (hydrogen chloride)", "delta_h_kj_per_mol": -141.8}
{"reaction": "COC(C)CC(C)C + ClCl (chlorine) -> CC(C)CC(C)OCCl + Cl (hydrogen chloride)", "delta_h_kj_per_mol": -132.8}
{"reaction": "COC(C)CC(C)C + C (methane) -> CCC (propane) + CCC(C)OC", "delta_h_kj_per_mol": 17.1}
{"reaction": "COC(C)CC(F)(F)F + ClCl (chlorine) -> COC(C)C(Cl)C(F)(F)F + Cl (hydrogen chloride)", "delta_h_kj_per_mol": -99.5}
{"reaction": "COC(C)CC(F)(F)F + ClCl (chlorine) -> COC(CCl)CC(F)(F)F + Cl (hydrogen chloride)", "delta_h_kj_per_mol": -115.1}
{"reaction": "COC(C)CC(F)(F)F + C (methane) -> CC (ethane) + COCCC(F)(F)F", "delta_h_kj_per_mol": 20.3}
{"reaction": "COC(C)CC(N)=O + ClCl (chlorine) -> COC(CCl)CC(N)=O + Cl (hydrogen chloride)", "delta_h_kj_per_mol": -113.1}
{"reaction": "COC(C)CC(N)=O + ClCl (chlorine) -> CC(CC(N)=O)OCCl + Cl (hydrogen chloride)", "delta_h_kj_per_mol": -136.7}
{"reaction": "COC(C)CC(N)=O + O (water) -> COC(C)CC(=O)O + N (ammonia)", "delta_h_kj_per_mol": 7.2}
{"reaction": "COC(C)CC(N)=O + C (methane) -> CC (ethane) + COCCC(N)=O", "delta_h_kj_per_mol": 23.2}
{"reaction": "COC(C)CC(N)=O + C (methane) -> CC(N)=O (acetamide) + COC(C)C", "delta_h_kj_per_mol": 16.7}
{"reaction": "COC(C)CN(C)C + ClCl (chlorine) -> COC(C)C(Cl)N(C)C + Cl (hydrogen chloride)", "delta_h_kj_per_mol": -146.6}
{"reaction": "COC(C)CN(C)C + ClCl (chlorine) -> CC(CN(C)C)OCCl + Cl (hydrogen chloride)", "delta_h_kj_per_mol": -142.1}
{"reaction": "COC(C)CN(C)C + C (methane) -> CC (ethane) + COCCN(C)C", "delta_h_kj_per_mol": 24.7}
{"reaction": "COC(C)CN(C)C + C (methane) -> CN(C)C (trimethylamine) + COC(C)C", "delta_h_kj_per_mol": 11.2}
{"reaction": "COC(C)CNC(C)=O + ClCl (chlorine) -> COC(CCl)CNC(C)=O + Cl (hydrogen chloride)", "delta_h_kj_per_mol": -111.1}
{"reaction": "COC(C)CNC(C)=O + ClCl (chlorine) -> COC(C)CNC(=O)CCl + Cl (hydrogen chloride)", "delta_h_kj_per_mol": -113.5}
{"reaction": "COC(C)CNC(C)=O + C (methane) -> CNC(C)=O (N-methylacetamide) + COC(C)C", "delta_h_kj_per_mol": 25.4}
{"reaction": "COC(C)CNC(C)=O + C (methane) -> CCNC(C)=O + CCOC", "delta_h_kj_per_mol": 29.1}
{"reaction": "COC(C)CNC(C)=O + O (water) -> CC(=O)O (acetic acid) + COC(C)CN", "delta_h_kj_per_mol": 27.1}
{"reaction": "COC(C)CS(C)(=O)=O + ClCl (chlorine) -> COC(CCl)CS(C)(=O)=O + Cl (hydrogen chloride)", "delta_h_kj_per_mol": -112.8}
{"reaction": "COC(C)CS(C)(=O)=O + C (methane) -> CCOC + CCS(C)(=O)=O", "delta_h_kj_per_mol": 25.4}
{"reaction": "COC(C)CS(C)(=O)=O + ClCl (chlorine) -> COC(C)CS(=O)(=O)CCl + Cl (hydrogen chloride)", "delta_h_kj_per_mol": -88.5}